Bond strengths, computed (gas phase, 298.15 K, some bonds left out, ±0.7 kcal/mol)

**C[Si](C)(C)n1nnc(C#N)c1C(=O)OCSc1ccoc1**

| bond | radicals formed | bond dissociation enthalpy (kcal/mol) |
| --- | --- | --- |
| C-Si | methyl radical, [CH3] + C[Si](C)n1nnc(C#N)c1C(=O)OCSc1ccoc1 | 94.8 |
| N-Si | C[Si](C)C + N#CC1=C(C(=O)OCSc2ccoc2)[N]N=N1 | 125.2 |
| C-C | C[Si](C)(C)n1nn[c]c1C(=O)OCSc1ccoc1 + [C]#N | 137.4 |
| C-C | C[Si](C)(C)n1[c]c(C#N)nn1 + O=[C]OCSc1ccoc1 | 115.6 |
| C-O | C[Si](C)(C)n1nnc(C#N)c1[C]=O + [O]CSc1ccoc1 | 101.2 |
| C-O | C[Si](C)(C)n1nnc(C#N)c1C([O])=O + [CH2]Sc1ccoc1 | 87.7 |
| C-S | [CH2]OC(=O)c1c(C#N)nnn1[Si](C)(C)C + [S]c1ccoc1 | 65.9 |
| C-S | C[Si](C)(C)n1nnc(C#N)c1C(=O)OC[S] + [c]1ccoc1 | 95.0 |
| C-H | [CH2][Si](C)(C)n1nnc(C#N)c1C(=O)OCSc1ccoc1 + hydrogen atom, [H] | 101.6 |
| C-H | C[Si](C)(C)n1nnc(C#N)c1C(=O)O[CH]Sc1ccoc1 + hydrogen atom, [H] | 95.9 |
| C-H | C[Si](C)(C)n1nnc(C#N)c1C(=O)OCSc1[c]coc1 + hydrogen atom, [H] | 121.3 |
| C-H | C[Si](C)(C)n1nnc(C#N)c1C(=O)OCSc1c[c]oc1 + hydrogen atom, [H] | 120.0 |
| C-H | C[Si](C)(C)n1nnc(C#N)c1C(=O)OCSc1[c]occ1 + hydrogen atom, [H] | 120.7 |

**C[Si](C)(CBr)C(=C(NN)c1nncn1C(F)F)c1cn[nH]n1**

| bond | radicals formed | bond dissociation enthalpy (kcal/mol) |
| --- | --- | --- |
| C-Si | methyl radical, [CH3] + C[Si](CBr)C(=C(NN)c1nncn1C(F)F)c1cn[nH]n1 | 92.3 |
| C-Si | C[Si](C)C(=C(NN)c1nncn1C(F)F)c1cn[nH]n1 + [CH2]Br | 90.5 |
| C-Br | [CH2][Si](C)(C)C(=C(NN)c1nncn1C(F)F)c1cn[nH]n1 + bromine atom, [Br] | 69.4 |
| C-Si | C[Si](C)CBr + NNC(=[C]c1cn[nH]n1)c1nncn1C(F)F | 99.7 |
| C-N | C[Si](C)(CBr)C(=[C]c1nncn1C(F)F)c1cn[nH]n1 + [NH]N | 76.0 |
| N-N | C[Si](C)(CBr)C(=C([NH])c1nncn1C(F)F)c1cn[nH]n1 + amino radical, [NH2] | 50.5 |
| C-C | C[Si](C)(CBr)C(=[C]NN)c1cn[nH]n1 + FC(F)n1[c]nnc1 | 120.2 |
| C-N | C[Si](C)(CBr)C(=C(NN)C1=NN=C[N]1)c1cn[nH]n1 + F[CH]F | 75.2 |
| C-F | C[Si](C)(CBr)C(=C(NN)c1nncn1[CH]F)c1cn[nH]n1 + fluorine atom, [F] | 119.1 |
| C-C | C[Si](C)([C]=C(NN)c1nncn1C(F)F)CBr + [c]1cn[nH]n1 | 117.7 |
| C-H | [CH2][Si](C)(CBr)C(=C(NN)c1nncn1C(F)F)c1cn[nH]n1 + hydrogen atom, [H] | 100.6 |
| C-H | C[Si](C)([CH]Br)C(=C(NN)c1nncn1C(F)F)c1cn[nH]n1 + hydrogen atom, [H] | 95.6 |
| N-H | C[Si](C)(CBr)C(=C([N]N)c1nncn1C(F)F)c1cn[nH]n1 + hydrogen atom, [H] | 79.1 |
| N-H | C[Si](C)(CBr)C(=C(N[NH])c1nncn1C(F)F)c1cn[nH]n1 + hydrogen atom, [H] | 82.1 |
| C-H | C[Si](C)(CBr)C(=C(NN)c1nn[c]n1C(F)F)c1cn[nH]n1 + hydrogen atom, [H] | 119.1 |
| C-H | C[Si](C)(CBr)C(=C(NN)c1nncn1[C](F)F)c1cn[nH]n1 + hydrogen atom, [H] | 106.2 |
| C-H | C[Si](C)(CBr)C(=C(NN)c1nncn1C(F)F)c1[c]n[nH]n1 + hydrogen atom, [H] | 119.1 |
| N-H | C[Si](C)(CBr)C(C1=N[N]N=C1)=C(NN)c1nncn1C(F)F + hydrogen atom, [H] | 94.3 |

**C[Si](C)(CC(=O)Nc1ccccc1)c1ccc(OC#N)cc1**

| bond | radicals formed | bond dissociation enthalpy (kcal/mol) |
| --- | --- | --- |
| C-Si | methyl radical, [CH3] + C[Si](CC(=O)Nc1ccccc1)c1ccc(OC#N)cc1 | 92.8 |
| C-Si | C[Si](C)c1ccc(OC#N)cc1 + [CH2]C(=O)Nc1ccccc1 | 91.7 |
| C-C | [CH2][Si](C)(C)c1ccc(OC#N)cc1 + O=[C]Nc1ccccc1 | 91.3 |
| C-N | C[Si](C)(C[C]=O)c1ccc(OC#N)cc1 + [NH]c1ccccc1 | 86.5 |
| C-N | C[Si](C)(CC([NH])=O)c1ccc(OC#N)cc1 + phenyl radical, [c]1ccccc1 | 112.6 |
| C-Si | C[Si](C)CC(=O)Nc1ccccc1 + N#COc1cc[c]cc1 | 107.4 |
| C-O | C[Si](C)(CC(=O)Nc1ccccc1)c1cc[c]cc1 + N#C[O] | 80.4 |
| C-O | C[Si](C)(CC(=O)Nc1ccccc1)c1ccc([O])cc1 + [C]#N | 88.1 |
| C-H | [CH2][Si](C)(CC(=O)Nc1ccccc1)c1ccc(OC#N)cc1 + hydrogen atom, [H] | 101.5 |
| C-H | C[Si](C)([CH]C(=O)Nc1ccccc1)c1ccc(OC#N)cc1 + hydrogen atom, [H] | 97.8 |
| N-H | C[Si](C)(CC(=O)[N]c1ccccc1)c1ccc(OC#N)cc1 + hydrogen atom, [H] | 95.8 |
| C-H | C[Si](C)(CC(=O)Nc1[c]cccc1)c1ccc(OC#N)cc1 + hydrogen atom, [H] | 113.0 |
| C-H | C[Si](C)(CC(=O)Nc1c[c]ccc1)c1ccc(OC#N)cc1 + hydrogen atom, [H] | 112.7 |
| C-H | C[Si](C)(CC(=O)Nc1cc[c]cc1)c1ccc(OC#N)cc1 + hydrogen atom, [H] | 113.4 |
| C-H | C[Si](C)(CC(=O)Nc1ccccc1)c1[c]cc(OC#N)cc1 + hydrogen atom, [H] | 111.0 |
| C-H | C[Si](C)(CC(=O)Nc1ccccc1)c1c[c]c(OC#N)cc1 + hydrogen atom, [H] | 114.7 |

**C[Si](C)(CC(Br)CO)CP(CC(F)(F)F)c1cnnc(N)c1**

| bond | radicals formed | bond dissociation enthalpy (kcal/mol) |
| --- | --- | --- |
| C-Si | methyl radical, [CH3] + C[Si](CC(Br)CO)CP(CC(F)(F)F)c1cnnc(N)c1 | 93.0 |
| C-Si | C[Si](C)CP(CC(F)(F)F)c1cnnc(N)c1 + [CH2]C(Br)CO | 89.3 |
| C-C | [CH2][Si](C)(C)CP(CC(F)(F)F)c1cnnc(N)c1 + OC[CH]Br | 89.4 |
| C-Br | C[Si](C)(C[CH]CO)CP(CC(F)(F)F)c1cnnc(N)c1 + bromine atom, [Br] | 71.3 |
| C-C | C[Si](C)(C[CH]Br)CP(CC(F)(F)F)c1cnnc(N)c1 + [CH2]O | 84.5 |
| C-O | [CH2]C(Br)C[Si](C)(C)CP(CC(F)(F)F)c1cnnc(N)c1 + hydroxyl radical, [OH] | 90.9 |
| C-Si | C[Si](C)CC(Br)CO + [CH2]P(CC(F)(F)F)c1cnnc(N)c1 | 90.3 |
| C-P | [CH2][Si](C)(C)CC(Br)CO + Nc1cc([P]CC(F)(F)F)cnn1 | 72.2 |
| C-P | C[Si](C)(C[P]c1cnnc(N)c1)CC(Br)CO + [CH2]C(F)(F)F | 71.1 |
| C-C | [CH2]P(C[Si](C)(C)CC(Br)CO)c1cnnc(N)c1 + F[C](F)F | 94.9 |
| C-F | C[Si](C)(CC(Br)CO)CP(C[C](F)F)c1cnnc(N)c1 + fluorine atom, [F] | 126.4 |
| C-P | C[Si](C)(C[P]CC(F)(F)F)CC(Br)CO + Nc1c[c]cnn1 | 83.8 |
| C-N | C[Si](C)(CC(Br)CO)CP(CC(F)(F)F)c1c[c]nnc1 + amino radical, [NH2] | 107.6 |
| C-H | [CH2][Si](C)(CC(Br)CO)CP(CC(F)(F)F)c1cnnc(N)c1 + hydrogen atom, [H] | 101.5 |
| C-H | C[Si](C)([CH]C(Br)CO)CP(CC(F)(F)F)c1cnnc(N)c1 + hydrogen atom, [H] | 94.3 |
| C-H | C[Si](C)(C[C](Br)CO)CP(CC(F)(F)F)c1cnnc(N)c1 + hydrogen atom, [H] | 96.3 |
| O-H | C[Si](C)(CC(Br)C[O])CP(CC(F)(F)F)c1cnnc(N)c1 + hydrogen atom, [H] | 104.8 |
| C-H | C[Si](C)([CH]P(CC(F)(F)F)c1cnnc(N)c1)CC(Br)CO + hydrogen atom, [H] | 95.1 |
| C-H | C[Si](C)(CC(Br)CO)CP([CH]C(F)(F)F)c1cnnc(N)c1 + hydrogen atom, [H] | 98.0 |
| C-H | C[Si](C)(CC(Br)CO)CP(CC(F)(F)F)c1[c]nnc(N)c1 + hydrogen atom, [H] | 108.8 |
| N-H | C[Si](C)(CC(Br)CO)CP(CC(F)(F)F)c1cnnc([NH])c1 + hydrogen atom, [H] | 98.4 |
| C-H | C[Si](C)(CC(Br)CO)CP(CC(F)(F)F)c1[c]c(N)nnc1 + hydrogen atom, [H] | 108.8 |

**C[Si](C)(CC(F)F)c1cncc(OC(O)c2conn2)c1**

| bond | radicals formed | bond dissociation enthalpy (kcal/mol) |
| --- | --- | --- |
| C-Si | methyl radical, [CH3] + C[Si](CC(F)F)c1cncc(OC(O)c2conn2)c1 | 92.8 |
| C-Si | C[Si](C)c1cncc(OC(O)c2conn2)c1 + [CH2]C(F)F | 92.5 |
| C-C | [CH2][Si](C)(C)c1cncc(OC(O)c2conn2)c1 + F[CH]F | 94.6 |
| C-F | C[Si](C)(C[CH]F)c1cncc(OC(O)c2conn2)c1 + fluorine atom, [F] | 120.5 |
| C-Si | C[Si](C)CC(F)F + OC(Oc1c[c]cnc1)c1conn1 | 104.2 |
| C-O | C[Si](C)(CC(F)F)c1c[c]cnc1 + [O]C(O)c1conn1 | 101.8 |
| C-O | C[Si](C)(CC(F)F)c1cncc([O])c1 + O[CH]c1conn1 | 59.3 |
| C-O | C[Si](C)(CC(F)F)c1cncc(O[CH]c2conn2)c1 + hydroxyl radical, [OH] | 89.3 |
| C-C | C[Si](C)(CC(F)F)c1cncc(O[CH]O)c1 + [c]1conn1 | 109.4 |
| C-H | [CH2][Si](C)(CC(F)F)c1cncc(OC(O)c2conn2)c1 + hydrogen atom, [H] | 100.3 |
| C-H | C[Si](C)([CH]C(F)F)c1cncc(OC(O)c2conn2)c1 + hydrogen atom, [H] | 99.9 |
| C-H | C[Si](C)(C[C](F)F)c1cncc(OC(O)c2conn2)c1 + hydrogen atom, [H] | 99.8 |
| C-H | C[Si](C)(CC(F)F)c1[c]ncc(OC(O)c2conn2)c1 + hydrogen atom, [H] | 107.4 |
| C-H | C[Si](C)(CC(F)F)c1cn[c]c(OC(O)c2conn2)c1 + hydrogen atom, [H] | 104.6 |
| C-H | C[Si](C)(CC(F)F)c1cncc(O[C](O)c2conn2)c1 + hydrogen atom, [H] | 89.4 |
| O-H | C[Si](C)(CC(F)F)c1cncc(OC([O])c2conn2)c1 + hydrogen atom, [H] | 108.9 |
| C-H | C[Si](C)(CC(F)F)c1[c]c(OC(O)c2conn2)cnc1 + hydrogen atom, [H] | 110.1 |

**C[Si](C)(CC(N)=O)NCc1nn[nH]n1**

| bond | radicals formed | bond dissociation enthalpy (kcal/mol) |
| --- | --- | --- |
| C-Si | methyl radical, [CH3] + C[Si](CC(N)=O)NCc1nn[nH]n1 | 91.2 |
| C-Si | C[Si](C)NCc1nn[nH]n1 + [CH2]C(N)=O | 92.3 |
| C-C | [CH2][Si](C)(C)NCc1nn[nH]n1 + N[C]=O | 90.1 |
| C-N | C[Si](C)(C[C]=O)NCc1nn[nH]n1 + amino radical, [NH2] | 98.9 |
| N-Si | C[Si](C)CC(N)=O + [NH]Cc1nn[nH]n1 | 107.7 |
| C-N | C[Si](C)([NH])CC(N)=O + [CH2]c1nn[nH]n1 | 82.8 |
| C-C | [CH2]N[Si](C)(C)CC(N)=O + [c]1nn[nH]n1 | 106.6 |
| C-H | [CH2][Si](C)(CC(N)=O)NCc1nn[nH]n1 + hydrogen atom, [H] | 100.2 |
| C-H | C[Si](C)([CH]C(N)=O)NCc1nn[nH]n1 + hydrogen atom, [H] | 98.0 |
| N-H | C[Si](C)(CC([NH])=O)NCc1nn[nH]n1 + hydrogen atom, [H] | 111.5 |
| N-H | C[Si](C)(CC(N)=O)[N]Cc1nn[nH]n1 + hydrogen atom, [H] | 104.9 |
| C-H | C[Si](C)(CC(N)=O)N[CH]c1nn[nH]n1 + hydrogen atom, [H] | 81.1 |
| N-H | C[Si](C)(CC(N)=O)NCC1=N[N]N=N1 + hydrogen atom, [H] | 106.9 |